# Computed conformers of O=C(c1nnno1)N1CCCS[C@H]2[C@H](CC[C@H]3CCCC[C@@H]32)C1 (gas phase, atoms numbered as in the SMILES, hydrogens last, ±0.004 eV)

conformer: shape | ΔE (eV)
1: O1-C2-C3-N4 102°; O1-C2-N8-C9 -179°; S12 on C13 equatorial; C23 on C14 axial; C18 on C17 equatorial; C21 on C22 equatorial; C16 on C17 equatorial; C13 on C22 equatorial | 0.000
2: O1-C2-C3-N4 -95°; O1-C2-N8-C9 0°; S12 on C13 equatorial; C23 on C14 axial; C18 on C17 equatorial; C21 on C22 equatorial; C16 on C17 equatorial; C13 on C22 equatorial | 0.002
3: O1-C2-C3-N4 112°; O1-C2-N8-C9 1°; S12 on C13 equatorial; C23 on C14 axial; C18 on C17 equatorial; C21 on C22 equatorial; C16 on C17 equatorial; C13 on C22 equatorial | 0.002
4: O1-C2-C3-N4 -178°; O1-C2-N8-C9 -175°; S12 on C13 equatorial; C23 on C14 axial; C18 on C17 equatorial; C21 on C22 equatorial; C16 on C17 equatorial; C13 on C22 equatorial | 0.015